## Calculated enthalpies of isomers (gas phase, 298.15 K, from a machine-learned potential, ±0.3 kcal/mol)

### C6H8S2

{"isomer": "S/C=C/C=C/C=C/S", "relative_enthalpy_kcal_per_mol": 0.0}
{"isomer": "C#CC[C@H]1CSCS1", "relative_enthalpy_kcal_per_mol": 8.2}
{"isomer": "C#CCSSCC=C", "relative_enthalpy_kcal_per_mol": 21.7}

### C13H15NO2

{"isomer": "Nc1ccc([C@H]2CC[C@@H]([C@@H]3CO3)C2=O)cc1", "relative_enthalpy_kcal_per_mol": 0.0}
{"isomer": "Nc1ccc([C@H]2CC[C@H]([C@@H]3CO3)C2=O)cc1", "relative_enthalpy_kcal_per_mol": 1.0}
{"isomer": "Nc1ccc([C@H]2CC[C@H]([C@H]3CO3)C2=O)cc1", "relative_enthalpy_kcal_per_mol": 1.0}
{"isomer": "Nc1ccc([C@H]2CC[C@@H]([C@H]3CO3)C2=O)cc1", "relative_enthalpy_kcal_per_mol": 1.2}